## C44 fullerenes with a closed shell (±17 kJ/mol), calculated

cage,pairs of pentagons that share an edge,roundness (shortest over longest axis),energy above the lowest C44 cage with a closed shell (kJ/mol)
C44 no. 52,9,0.80,85
C44 no. 59,10,0.83,180
C44 no. 51,10,0.75,219
C44 no. 54,10,0.76,221
C44 no. 76,10,0.78,223
C44 no. 74,10,0.79,226
C44 no. 60,11,0.81,236
C44 no. 29,11,0.77,255
C44 no. 50,11,0.72,298
C44 no. 73,12,1.00,298
C44 no. 65,11,0.73,304
C44 no. 19,12,0.69,332
C44 no. 81,11,0.75,362
C44 no. 48,12,0.72,381
C44 no. 41,12,0.69,389
C44 no. 27,12,0.71,400
C44 no. 85,12,0.73,483
C44 no. 12,14,0.61,556
C44 no. 35,15,0.70,670
C44 no. 1,16,0.57,691